**Reaction thermochemistry, calculated (isolated molecules, 298.15 K, ±0.5 kcal/mol)**

reaction                                                                    type                                                                reaction enthalpy (kcal/mol)  Gibbs energy of reaction (kcal/mol)
C1=COCCCC1 + Br (hydrogen bromide) ⇌ BrC1CCCCCO1                            reverse of the loss of hydrogen bromide                             -18.5                         -7.6
ClC1CCCCCO1 + Br (hydrogen bromide) ⇌ BrC1CCCCCO1 + Cl (hydrogen chloride)  reverse of the exchange of bromine for chlorine                     -4.2                          -4.0
ClC1(Br)CCCCCO1 + Cl (hydrogen chloride) ⇌ BrC1CCCCCO1 + ClCl (chlorine)    reverse of the chlorination of a saturated carbon                   26.9                          26.1
ClC1CCCOC(Br)C1 + Cl (hydrogen chloride) ⇌ BrC1CCCCCO1 + ClCl (chlorine)    reverse of the chlorination of a saturated carbon                   30.3                          29.8
NC1CCCCCO1 + Br (hydrogen bromide) ⇌ BrC1CCCCCO1 + N (ammonia)              reverse of the exchange of bromine for amino                        -2.5                          -3.3
NC1CCCN1 + Br (hydrogen bromide) ⇌ BrC1CCCN1 + N (ammonia)                  reverse of the exchange of bromine for amino                        -8.1                          -8.9
ClC1CCNC1Br + Cl (hydrogen chloride) ⇌ BrC1CCCN1 + ClCl (chlorine)          reverse of the chlorination of a saturated carbon                   29.4                          28.9
C1=CNCC1 + Br (hydrogen bromide) ⇌ BrC1CCCN1                                reverse of the loss of hydrogen bromide                             -19.5                         -9.4
ClC1CCCN1 + Br (hydrogen bromide) ⇌ BrC1CCCN1 + Cl (hydrogen chloride)      reverse of the exchange of bromine for chlorine                     -2.5                          -2.5
ClC1CNC(Br)C1 + Cl (hydrogen chloride) ⇌ BrC1CCCN1 + ClCl (chlorine)        reverse of the chlorination of a saturated carbon                   29.0                          28.1
ClC1CNCS1 + Br (hydrogen bromide) ⇌ BrC1CNCS1 + Cl (hydrogen chloride)      reverse of the exchange of bromine for chlorine                     -2.1                          -2.1
NC1CNCS1 + Br (hydrogen bromide) ⇌ BrC1CNCS1 + N (ammonia)                  reverse of the exchange of bromine for amino                        -3.1                          -3.8
C1=CSCN1 + Br (hydrogen bromide) ⇌ BrC1CNCS1                                reverse of the loss of hydrogen bromide                             -16.1                         -5.3
ClC1NCC(Br)S1 + Cl (hydrogen chloride) ⇌ BrC1CNCS1 + ClCl (chlorine)        reverse of the chlorination of a saturated carbon                   29.1                          28.6
ClC1(Br)CNCS1 + Cl (hydrogen chloride) ⇌ BrC1CNCS1 + ClCl (chlorine)        reverse of the chlorination of a saturated carbon                   24.0                          23.4
O=S1CNCC1Br + O (water) ⇌ BrC1CNCS1 + OO (hydrogen peroxide)                reverse of the oxidation of the sulfur atom with hydrogen peroxide  49.2                          48.0
ClC1(Br)NCCCS1 + Cl (hydrogen chloride) ⇌ BrC1NCCCS1 + ClCl (chlorine)      reverse of the chlorination of a saturated carbon                   23.9                          23.0
ClC1CCSC(Br)N1 + Cl (hydrogen chloride) ⇌ BrC1NCCCS1 + ClCl (chlorine)      reverse of the chlorination of a saturated carbon                   30.4                          29.8
O=S1CCCNC1Br + O (water) ⇌ BrC1NCCCS1 + OO (hydrogen peroxide)              reverse of the oxidation of the sulfur atom with hydrogen peroxide  51.6                          50.3
NC1NCCCS1 + Br (hydrogen bromide) ⇌ BrC1NCCCS1 + N (ammonia)                reverse of the exchange of bromine for amino                        -3.6                          -4.3
ClC1NCCCS1 + Br (hydrogen bromide) ⇌ BrC1NCCCS1 + Cl (hydrogen chloride)    reverse of the exchange of bromine for chlorine                     -3.0                          -3.0